Deprotonation enthalpies, computed (isolated molecules, 298.15 K, machine-learned potential, ±3 kJ/mol):

**CC(=O)NN1CCN(C)CC1**

| ion formed | atom | deprotonation enthalpy (kJ/mol) |
| --- | --- | --- |
| CC(=O)[N-]N1CCN(C)CC1 | N | 1482 |
| [CH2-]C(=O)NN1CCN(C)CC1 | C | 1562 |

**CC(=O)Oc1ccc2c(C(C)=O)c[nH]c2c1**

| ion formed | atom | deprotonation enthalpy (kJ/mol) |
| --- | --- | --- |
| CC(=O)Oc1ccc2c(C(C)=O)c[n-]c2c1 | N | 1388 |
| [CH2-]C(=O)Oc1ccc2c(C(C)=O)c[nH]c2c1 | C | 1502 |
| [CH2-]C(=O)c1c[nH]c2cc(OC(C)=O)ccc12 | C | 1526 |

**CC(=O)c1cc(-c2ccccc2)nc(N(C)C)n1**

| ion formed | atom | deprotonation enthalpy (kJ/mol) |
| --- | --- | --- |
| [CH2-]C(=O)c1cc(-c2ccccc2)nc(N(C)C)n1 | C | 1495 |

**CC(C)c1ccc2cccc(C(=O)O)c2c1**

| ion formed | atom | deprotonation enthalpy (kJ/mol) |
| --- | --- | --- |
| CC(C)c1ccc2cccc(C(=O)[O-])c2c1 | O | 1414 |

**O=[N+]([O-])CC=Cc1cccc(-c2ccccc2)c1**

| ion formed | atom | deprotonation enthalpy (kJ/mol) |
| --- | --- | --- |
| O=[N+]([O-])[CH-]C=Cc1cccc(-c2ccccc2)c1 | C | 1400 |